**Enthalpies of homolysis of CNC(=O)OC[N+](=O)[O-], computed (isolated molecules, 298.15 K, ±0.5 kcal/mol)**

bond	radicals formed	enthalpy of homolysis (kcal/mol)
C-N	[CH2]OC(=O)NC + O=[N+][O-]	59.9
C-O	CNC([O])=O + [CH2][N+](=O)[O-]	88.7
C-H	[CH2]NC(=O)OC[N+](=O)[O-] + [H] (hydrogen atom)	95.1
C-H	CNC(=O)O[CH][N+](=O)[O-] + [H] (hydrogen atom)	97.0
C-N	[CH3] (methyl radical) + [NH]C(=O)OC[N+](=O)[O-]	97.5
C-O	CN[C]=O + [O]C[N+](=O)[O-]	99.6
C-N	C[NH] + O=[C]OC[N+](=O)[O-]	106.5
N-H	C[N]C(=O)OC[N+](=O)[O-] + [H] (hydrogen atom)	108.8